**Computed bond strengths (isolated molecules, 298.15 K, machine-learned potential, ±2 kJ/mol)**

**COc1ccc(C=O)s1**

bond: radicals formed | bond dissociation enthalpy (kJ/mol)
C-O: [CH3] + [O]c1ccc(C=O)s1 | 218
C-H: COc1ccc([C]=O)s1 + [H] | 376
C-H: [CH2]Oc1ccc(C=O)s1 + [H] | 415
C-O: C[O] + O=Cc1cc[c]s1 | 434
C-C: COc1cc[c]s1 + [CH]=O | 446
C-H: COc1c[c]c(C=O)s1 + [H] | 483
C-H: COc1[c]cc(C=O)s1 + [H] | 487

**CC(CC1CC1)OC(=O)CC(=O)O**

C-C: CC(CC1CC1)O[C]=O + [CH2]C(=O)O | 365
C-C: [CH2]C(=O)OC(C)CC1CC1 + O=[C]O | 366
C-C: C[CH]OC(=O)CC(=O)O + [CH2]C1CC1 | 367
C-C: [CH3] + O=C(O)CC(=O)O[CH]CC1CC1 | 383
C-H: CC(CC1CC1)OC(=O)[CH]C(=O)O + [H] | 392
C-O: C[CH]CC1CC1 + [O]C(=O)CC(=O)O | 394
C-H: CC([CH]C1CC1)OC(=O)CC(=O)O + [H] | 409
C-C: [CH2]C(C)OC(=O)CC(=O)O + [CH]1CC1 | 419
C-H: C[C](CC1CC1)OC(=O)CC(=O)O + [H] | 419
C-O: CC([O])CC1CC1 + O=[C]CC(=O)O | 431
C-H: [CH2]C(CC1CC1)OC(=O)CC(=O)O + [H] | 431
C-H: CC(C[C]1CC1)OC(=O)CC(=O)O + [H] | 447
C-H: CC(CC1[CH]C1)OC(=O)CC(=O)O + [H] | 456
C-O: CC(CC1CC1)OC(=O)C[C]=O + [OH] | 460
O-H: CC(CC1CC1)OC(=O)CC([O])=O + [H] | 463

**CS(=O)(=O)c1cncc(CN)c1**

C-S: [CH3] + NCc1cncc([S](=O)=O)c1 | 301
C-N: [CH2]c1cncc(S(C)(=O)=O)c1 + [NH2] | 309
C-H: CS(=O)(=O)c1cncc([CH]N)c1 + [H] | 330
C-S: C[S](=O)=O + NCc1c[c]cnc1 | 343
C-C: CS(=O)(=O)c1c[c]cnc1 + [CH2]N | 406
N-H: CS(=O)(=O)c1cncc(C[NH])c1 + [H] | 420
C-H: [CH2]S(=O)(=O)c1cncc(CN)c1 + [H] | 437
C-H: CS(=O)(=O)c1cn[c]c(CN)c1 + [H] | 448
C-H: CS(=O)(=O)c1[c]ncc(CN)c1 + [H] | 454
C-H: CS(=O)(=O)c1[c]c(CN)cnc1 + [H] | 476

**COCC(C=O)OC(F)(F)F**

C-C: [CH2]OC + O=C[CH]OC(F)(F)F | 319
C-C: COC[CH]OC(F)(F)F + [CH]=O | 338
C-O: [CH3] + [O]CC(C=O)OC(F)(F)F | 356
C-O: C[O] + [CH2]C(C=O)OC(F)(F)F | 358
C-O: COC[CH]C=O + [O]C(F)(F)F | 366
C-H: COC[C](C=O)OC(F)(F)F + [H] | 379
C-H: COCC([C]=O)OC(F)(F)F + [H] | 383
C-H: CO[CH]C(C=O)OC(F)(F)F + [H] | 400
C-H: [CH2]OCC(C=O)OC(F)(F)F + [H] | 407
C-O: COCC([O])C=O + F[C](F)F | 428
C-F: COCC(C=O)O[C](F)F + [F] | 536

**C=CC1CCCC1C(=O)O**

C-H: C=C[C]1CCCC1C(=O)O + [H] | 345
C-C: C=CC1[CH]CCC1 + O=[C]O | 375
C-H: C=CC1CCC[C]1C(=O)O + [H] | 375
C-H: C=CC1C[CH]CC1C(=O)O + [H] | 406
C-H: C=CC1CC[CH]C1C(=O)O + [H] | 408
C-H: C=CC1[CH]CCC1C(=O)O + [H] | 408
C-C: [CH]=C + O=C(O)C1[CH]CCC1 | 409
C-H: C=[C]C1CCCC1C(=O)O + [H] | 452
O-H: C=CC1CCCC1C([O])=O + [H] | 456
C-O: C=CC1CCCC1[C]=O + [OH] | 457
C-H: [CH]=CC1CCCC1C(=O)O + [H] | 466

**COc1ccc(C[SiH2]c2ccc(C)cc2)cc1**

C-O: [CH3] + Cc1ccc([SiH2]Cc2ccc([O])cc2)cc1 | 261
C-Si: [CH2]c1ccc(OC)cc1 + Cc1ccc([SiH2])cc1 | 316
C-H: COc1ccc([CH][SiH2]c2ccc(C)cc2)cc1 + [H] | 367
C-H: [CH2]c1ccc([SiH2]Cc2ccc(OC)cc2)cc1 + [H] | 374
Si-H: COc1ccc(C[SiH]c2ccc(C)cc2)cc1 + [H] | 385
C-H: [CH2]Oc1ccc(C[SiH2]c2ccc(C)cc2)cc1 + [H] | 407
C-Si: COc1ccc(C[SiH2])cc1 + Cc1cc[c]cc1 | 424
C-O: C[O] + Cc1ccc([SiH2]Cc2cc[c]cc2)cc1 | 425
C-C: COc1ccc(C[SiH2]c2cc[c]cc2)cc1 + [CH3] | 431
C-C: COc1cc[c]cc1 + [CH2][SiH2]c1ccc(C)cc1 | 433
C-H: COc1ccc(C[SiH2]c2[c]cc(C)cc2)cc1 + [H] | 465
C-H: COc1ccc(C[SiH2]c2c[c]c(C)cc2)cc1 + [H] | 469
C-H: COc1[c]cc(C[SiH2]c2ccc(C)cc2)cc1 + [H] | 470
C-H: COc1c[c]c(C[SiH2]c2ccc(C)cc2)cc1 + [H] | 471

**C#CCCSSCCCl**

C-S: C#CCCS[S] + [CH2]CCl | 250
C-S: C#CC[CH2] + [S]SCCCl | 257
S-S: C#CCC[S] + [S]CCCl | 279
C-C: C#C[CH2] + [CH2]SSCCCl | 309
C-C: C#CCCSS[CH2] + [CH2]Cl | 350
C-Cl: C#CCCSSC[CH2] + [Cl] | 352
C-H: C#C[CH]CSSCCCl + [H] | 372
C-H: C#CCCSS[CH]CCl + [H] | 391
C-H: C#CC[CH]SSCCCl + [H] | 403
C-H: C#CCCSSC[CH]Cl + [H] | 407
C-C: [C]#C + [CH2]CSSCCCl | 523
C-H: [C]#CCCSSCCCl + [H] | 559

**OCC1CCCO1**

C-C: [CH2]O + [CH]1CCCO1 | 353
C-H: OCC1CC[CH]O1 + [H] | 393
C-H: OC[C]1CCCO1 + [H] | 393
C-H: O[CH]C1CCCO1 + [H] | 397
C-O: [OH] + [CH2]C1CCCO1 | 407
C-H: OCC1C[CH]CO1 + [H] | 411
C-H: OCC1[CH]CCO1 + [H] | 413
O-H: [O]CC1CCCO1 + [H] | 448